Calculated proton affinities (gas phase, 298.15 K, ±0.5 kcal/mol)

Nc1ccc(Cl)o1

{"ion_formed": "[NH3+]c1ccc(Cl)o1", "atom": "N", "proton_affinity_kcal_per_mol": 199.8}

O=CCC(=O)NCC(=O)O

{"ion_formed": "O=CCC(=[OH+])NCC(=O)O", "atom": "O", "proton_affinity_kcal_per_mol": 214.4}

CC(=O)OC1=CC(=O)C=CC1=O

{"ion_formed": "CC(=[OH+])OC1=CC(=O)C=CC1=O", "atom": "O", "proton_affinity_kcal_per_mol": 198.4}
{"ion_formed": "CC(=O)OC1=CC(=O)C=CC1=[OH+]", "atom": "O", "proton_affinity_kcal_per_mol": 198.2}
{"ion_formed": "CC(=O)OC1=CC(=[OH+])C=CC1=O", "atom": "O", "proton_affinity_kcal_per_mol": 198.1}

CCOC12CCCC1(F)CCC2

{"ion_formed": "CC[OH+]C12CCCC1(F)CCC2", "atom": "O", "proton_affinity_kcal_per_mol": 208.5}